**Calculated enthalpies of isomers (isolated molecules, 298.15 K)**

C19H23N3OS (±1 kcal/mol):

isomer	relative enthalpy (kcal/mol)
CCc1cnccc1NC(=O)c1cc2c(c(SC)c1)[C@H](CC)CN2	5.8
Cc1cccc(/C=C/[C@]23N[C@@H](C#N)SC[C@H]2CCC[C@@H]3/C=N/O)c1	71.9
O=C(Nc1ccc2c(c1)CCC2)NC1(Cc2cnsc2)CCCC1	0.0

C8H9NO (±0.5 kcal/mol):

isomer	relative enthalpy (kcal/mol)
Nc1ccc([C@H]2CO2)cc1	21.6
C#CCC[C@H](C#N)CC=O	48.8
C/C(O)=C/c1ccncc1	6.7
CC(=O)Cc1ccncc1	0.0
CC#C[C@H]1C=C1NC(C)=O	78.4